## Conformers, computed (gas phase, atoms numbered as in the SMILES, hydrogens last, from a machine-learned potential, ±0.4 kJ/mol)

### NC(=O)[C@]1([N+](=O)[O-])C[C@@](CC(=O)c2nnc[nH]2)([N+](=O)[O-])CN[C@@H]1N

conformer: shape | energy above the lowest (kJ/mol)
1: H25-N1-C2-O3 -11°; N1-C2-C4-N5 -46°; C2-C4-N5-O6 -68°; C8-C9-C10-C11 65°; C9-C10-C11-O12 -7°; C2 on C4 equatorial; N5 on C4 axial; C10 on C9 equatorial; N18 on C9 axial; N24 on C23 axial | 0.0
2: H25-N1-C2-O3 167°; N1-C2-C4-N5 -72°; C2-C4-N5-O6 -42°; C8-C9-C10-C11 -68°; C9-C10-C11-O12 -81°; hydrogen bond N1-H···N24 1.95 Å | 4.3
3: H25-N1-C2-O3 -176°; N1-C2-C4-N5 -45°; C2-C4-N5-O6 -90°; C8-C9-C10-C11 -65°; C9-C10-C11-O12 10°; C2 on C4 equatorial; N5 on C4 axial; C10 on C9 equatorial; N18 on C9 axial; N24 on C23 axial; hydrogen bond N1-H···O7 2.18 Å | 6.2
4: H25-N1-C2-O3 180°; N1-C2-C4-N5 -48°; C2-C4-N5-O6 -91°; C8-C9-C10-C11 -14°; C9-C10-C11-O12 109°; C2 on C4 equatorial; N5 on C4 axial; C10 on C9 equatorial; N18 on C9 axial; N24 on C23 axial; hydrogen bond N1-H···O7 2.24 Å | 6.3
5: H25-N1-C2-O3 4°; N1-C2-C4-N5 -42°; C2-C4-N5-O6 103°; C8-C9-C10-C11 65°; C9-C10-C11-O12 2° | 16.5

### NC(=O)[C@]12C[C@H](B(O)O)CCS[C@H]1C[C@H]1COC[C@@H]12

1: H20-N1-C2-O3 5°; N1-C2-C4-C5 -35°; C5-C6-B7-O8 -146°; C6-B7-O8-H25 6°; C6-B7-O9-H26 175° | 0.0
2: H20-N1-C2-O3 -180°; N1-C2-C4-C5 -30°; C5-C6-B7-O8 13°; C6-B7-O8-H25 174°; C6-B7-O9-H26 -177°; hydrogen bond N1-H···O8 2.18 Å | 11.6
3: H20-N1-C2-O3 -7°; N1-C2-C4-C5 158°; C5-C6-B7-O8 -136°; C6-B7-O8-H25 12°; C6-B7-O9-H26 -180° | 15.6
4: H20-N1-C2-O3 -6°; N1-C2-C4-C5 -61°; C5-C6-B7-O8 -149°; C6-B7-O8-H25 3°; C6-B7-O9-H26 176° | 18.7
5: H20-N1-C2-O3 5°; N1-C2-C4-C5 158°; C5-C6-B7-O8 53°; C6-B7-O8-H25 -177°; C6-B7-O9-H26 -180° | 20.4

### NC(=O)[C@]12C[C@H](B(O)O)CCS[C@H]1C[C@@H]1COC[C@@H]12

1: H20-N1-C2-O3 173°; N1-C2-C4-C5 141°; C5-C6-B7-O8 43°; C6-B7-O8-H25 -13°; C6-B7-O9-H26 -174°; hydrogen bond O8-H···O3 1.97 Å | 0.0
2: H20-N1-C2-O3 -11°; N1-C2-C4-C5 -65°; C5-C6-B7-O8 77°; C6-B7-O8-H25 5°; C6-B7-O9-H26 12°; hydrogen bond O9-H···O3 2.25 Å | 16.1
3: H20-N1-C2-O3 -3°; N1-C2-C4-C5 -40°; C5-C6-B7-O8 -153°; C6-B7-O8-H25 -177°; C6-B7-O9-H26 173°; hydrogen bond N1-H···O9 2.27 Å | 19.4
4: H20-N1-C2-O3 -3°; N1-C2-C4-C5 -34°; C5-C6-B7-O8 102°; C6-B7-O8-H25 178°; C6-B7-O9-H26 174° | 20.2
5: H20-N1-C2-O3 -11°; N1-C2-C4-C5 147°; C5-C6-B7-O8 -128°; C6-B7-O8-H25 9°; C6-B7-O9-H26 -178° | 22.3

### NC(=O)[C@]12C[C@H](F)[C@@H](O)[C@]1(F)C[C@H](NO)S[C@@H]2N

1: H19-N1-C2-O3 -170°; N1-C2-C4-C5 -66°; C6-C8-O9-H25 74°; C12-C13-N14-O15 60°; C13-N14-O15-H30 123°; C2 on C4 axial; C5 on C4 equatorial; C8 on C10 equatorial; F11 on C10 axial; N14 on C13 equatorial; N18 on C17 equatorial | 0.0
2: H19-N1-C2-O3 -8°; N1-C2-C4-C5 -68°; C6-C8-O9-H25 71°; C12-C13-N14-O15 158°; C13-N14-O15-H30 120°; C2 on C4 axial; C5 on C4 equatorial; C8 on C10 equatorial; F11 on C10 axial; N14 on C13 equatorial; N18 on C17 equatorial; hydrogen bond N1-H···N18 2.29 Å | 1.1
3: H19-N1-C2-O3 10°; N1-C2-C4-C5 -78°; C6-C8-O9-H25 73°; C12-C13-N14-O15 61°; C13-N14-O15-H30 123°; C2 on C4 axial; C5 on C4 equatorial; C8 on C10 equatorial; F11 on C10 axial; N14 on C13 equatorial; N18 on C17 equatorial; hydrogen bond N1-H···N18 1.98 Å | 1.6
4: H19-N1-C2-O3 -168°; N1-C2-C4-C5 -66°; C6-C8-O9-H25 73°; C12-C13-N14-O15 173°; C13-N14-O15-H30 52°; C2 on C4 axial; C5 on C4 equatorial; C8 on C10 equatorial; F11 on C10 axial; N14 on C13 equatorial; N18 on C17 equatorial | 2.5
5: H19-N1-C2-O3 163°; N1-C2-C4-C5 -78°; C6-C8-O9-H25 -88°; C12-C13-N14-O15 -69°; C13-N14-O15-H30 121°; C2 on C4 axial; C5 on C4 equatorial; C8 on C10 equatorial; F11 on C10 axial; N14 on C13 equatorial; N18 on C17 equatorial; hydrogen bond N1-H···N18 1.96 Å | 2.7

### NC(=O)[C@]12C[C@@H](F)[C@H](O)[C@@]1(F)C[C@H](NO)S[C@H]2N

1: H19-N1-C2-O3 -5°; N1-C2-C4-C5 -105°; C6-C8-O9-H25 -66°; C12-C13-N14-O15 -79°; C13-N14-O15-H30 100°; C2 on C4 equatorial; C5 on C4 axial; C8 on C10 equatorial; F11 on C10 axial; N14 on C13 axial; N18 on C17 equatorial; hydrogen bond N1-H···N18 1.95 Å; hydrogen bond O9-H···O3 1.83 Å | 0.0
2: H19-N1-C2-O3 -171°; N1-C2-C4-C5 12°; C6-C8-O9-H25 -71°; C12-C13-N14-O15 164°; C13-N14-O15-H30 113° | 13.0
3: H19-N1-C2-O3 9°; N1-C2-C4-C5 -174°; C6-C8-O9-H25 -37°; C12-C13-N14-O15 56°; C13-N14-O15-H30 124°; C2 on C4 equatorial; C5 on C4 axial; C8 on C10 equatorial; F11 on C10 axial; N14 on C13 axial; N18 on C17 equatorial; hydrogen bond O9-H···O3 2.05 Å | 13.4
4: H19-N1-C2-O3 -150°; N1-C2-C4-C5 -157°; C6-C8-O9-H25 -69°; C12-C13-N14-O15 73°; C13-N14-O15-H30 -124° | 13.9
5: H19-N1-C2-O3 -173°; N1-C2-C4-C5 -161°; C6-C8-O9-H25 -68°; C12-C13-N14-O15 -175°; C13-N14-O15-H30 -124° | 15.5

### NC(=O)[C@]12C[C@@H](F)[C@H](O)[C@@]1(F)C[C@H](NO)S[C@@H]2N

1: H19-N1-C2-O3 4°; N1-C2-C4-C5 -147°; C6-C8-O9-H25 -48°; C12-C13-N14-O15 157°; C13-N14-O15-H30 109°; C2 on C4 equatorial; C5 on C4 axial; C8 on C10 equatorial; F11 on C10 axial; N14 on C13 axial; N18 on C17 axial; hydrogen bond N1-H···N18 1.84 Å; hydrogen bond O9-H···O3 1.83 Å | 0.0
2: H19-N1-C2-O3 -2°; N1-C2-C4-C5 -127°; C6-C8-O9-H25 -82°; C12-C13-N14-O15 59°; C13-N14-O15-H30 124°; hydrogen bond N1-H···N18 2.07 Å; hydrogen bond O9-H···O3 1.79 Å | 10.8
3: H19-N1-C2-O3 7°; N1-C2-C4-C5 -136°; C6-C8-O9-H25 -59°; C12-C13-N14-O15 -44°; C13-N14-O15-H30 -116°; hydrogen bond N1-H···N18 1.93 Å; hydrogen bond O9-H···O3 1.85 Å | 13.9
4: H19-N1-C2-O3 2°; N1-C2-C4-C5 -171°; C6-C8-O9-H25 56°; C12-C13-N14-O15 162°; C13-N14-O15-H30 121°; C2 on C4 axial; C5 on C4 equatorial; C8 on C10 axial; F11 on C10 equatorial; N14 on C13 equatorial; N18 on C17 equatorial | 16.6
5: H19-N1-C2-O3 8°; N1-C2-C4-C5 -133°; C6-C8-O9-H25 -59°; C12-C13-N14-O15 81°; C13-N14-O15-H30 -127°; hydrogen bond N1-H···N18 1.95 Å; hydrogen bond O9-H···O3 1.89 Å | 16.8